**Electron affinities of radicals, calculated (gas phase, 298.15 K, ±0.5 kcal/mol)**

| radical | anion | electron affinity (kcal/mol) |
| --- | --- | --- |
| [NH]C(=O)CC(N)CS | [NH-]C(=O)CC(N)CS | 71.2 |
| NC(=O)[CH]C(N)CS | NC(=O)[CH-]C(N)CS | 42.2 |
| [NH]C(CS)CC(N)=O | [NH-]C(CS)CC(N)=O | 46.6 |
| NC(=O)CC(N)C[S] | NC(=O)CC(N)C[S-] | 60.0 |